**Vibrations, calculated (gas phase, harmonic)**

CCO[C@H]1CCNC[C@@H]1CCc1cncc2cc3c(cc12)NC3, C19H25N3O:

Vibrational wavenumbers, cm⁻¹: 11, 19, 30, 41, 68, 88, 108, 119, 124, 153, 207, 225, 238, 255, 262, 281, 298, 307, 329, 361, 380, 395, 413, 428, 454, 464, 509, 514, 526, 552, 569, 592, 608, 628, 689, 695, 708, 782, 797, 815, 822, 836, 838, 859, 872, 878, 884, 901, 902, 914, 920, 934, 952, 967, 977, 1006, 1013, 1022, 1033, 1070, 1077, 1096, 1100, 1108, 1131, 1133, 1145, 1152, 1158, 1172, 1189, 1191, 1202, 1210, 1234, 1239, 1241, 1245, 1269, 1288, 1305, 1315, 1319, 1325, 1341, 1359, 1364, 1369, 1375, 1379, 1383, 1399, 1405, 1412, 1428, 1436, 1444, 1457, 1474, 1477, 1486, 1492, 1493, 1493, 1497, 1505, 1508, 1515, 1534, 1542, 1632, 1662, 1687, 2972, 2975, 2978, 2987, 3025, 3028, 3040, 3048, 3050, 3054, 3068, 3070, 3082, 3083, 3090, 3103, 3128, 3131, 3134, 3140, 3156, 3186, 3215, 3535, 3566
Zero-point energy: 261.4 kcal/mol
Entropy at 298.15 K (vibrations below 60 cm^-1 counted as 60): 614.8 J/(mol K)
Rotational constants (GHz): 0.397, 0.144, 0.137

C[C@H]1C[C@@H](N(C)C)OC1=O, C7H13NO2:

Vibrational wavenumbers, cm⁻¹: 63, 71, 112, 186, 206, 213, 245, 253, 329, 344, 396, 434, 522, 555, 601, 647, 726, 785, 863, 908, 940, 963, 1008, 1072, 1074, 1121, 1126, 1150, 1161, 1182, 1206, 1219, 1252, 1297, 1328, 1340, 1371, 1384, 1419, 1441, 1448, 1484, 1492, 1498, 1502, 1506, 1512, 1514, 1530, 1838, 2999, 3008, 3027, 3046, 3060, 3078, 3089, 3103, 3121, 3129, 3134, 3139, 3146
Zero-point energy: 125.7 kcal/mol
Entropy at 298.15 K (vibrations below 60 cm^-1 counted as 60): 418.7 J/(mol K)
Rotational constants (GHz): 2.533, 0.887, 0.780

O=C(Oc1ccccc1)[C@]12CSC[C@H](Sc3cnon3)[C@H]1CSN2, C15H15N3O3S3:

Vibrational wavenumbers, cm⁻¹: 15, 19, 32, 40, 47, 58, 71, 73, 121, 140, 157, 165, 192, 204, 246, 263, 270, 287, 333, 345, 347, 381, 418, 426, 449, 473, 500, 509, 523, 546, 577, 615, 623, 678, 687, 702, 708, 735, 752, 762, 765, 791, 805, 828, 846, 861, 870, 879, 889, 892, 897, 901, 940, 954, 984, 1002, 1004, 1019, 1028, 1031, 1037, 1044, 1056, 1080, 1092, 1109, 1147, 1164, 1172, 1173, 1179, 1196, 1208, 1231, 1236, 1251, 1265, 1296, 1300, 1322, 1343, 1347, 1352, 1357, 1391, 1429, 1435, 1475, 1482, 1484, 1491, 1529, 1570, 1644, 1649, 1803, 3034, 3044, 3062, 3068, 3079, 3121, 3130, 3136, 3186, 3194, 3202, 3209, 3215, 3275, 3489
Zero-point energy: 182.2 kcal/mol
Entropy at 298.15 K (vibrations below 60 cm^-1 counted as 60): 644.1 J/(mol K)
Rotational constants (GHz): 0.377, 0.104, 0.091

O=C(Oc1ccccc1)[C@]12CSC[C@@H](Sc3cnon3)[C@@H]1CSN2, C15H15N3O3S3:

Vibrational wavenumbers, cm⁻¹: 11, 20, 29, 32, 57, 65, 73, 107, 126, 144, 161, 180, 183, 211, 240, 264, 279, 295, 313, 332, 368, 409, 414, 418, 429, 481, 491, 510, 528, 560, 611, 612, 623, 636, 679, 701, 707, 726, 737, 754, 762, 796, 803, 819, 845, 854, 868, 871, 884, 886, 901, 927, 938, 943, 984, 1001, 1004, 1020, 1027, 1032, 1043, 1047, 1075, 1092, 1108, 1132, 1142, 1160, 1167, 1172, 1179, 1203, 1216, 1234, 1243, 1265, 1272, 1286, 1297, 1321, 1342, 1346, 1350, 1351, 1393, 1433, 1437, 1469, 1474, 1488, 1491, 1528, 1572, 1644, 1649, 1802, 3042, 3048, 3068, 3079, 3085, 3130, 3136, 3142, 3186, 3194, 3202, 3209, 3215, 3275, 3470
Zero-point energy: 182.4 kcal/mol
Entropy at 298.15 K (vibrations below 60 cm^-1 counted as 60): 637.4 J/(mol K)
Rotational constants (GHz): 0.452, 0.107, 0.100

O=[N+]([O-])c1ccc(/C=C/C=C/CCl)cc1, C11H10ClNO2:

Vibrational wavenumbers, cm⁻¹: 19, 35, 51, 56, 66, 118, 166, 185, 226, 233, 288, 340, 376, 407, 416, 461, 507, 526, 562, 641, 678, 696, 722, 762, 822, 837, 844, 865, 879, 895, 924, 958, 985, 995, 1014, 1032, 1101, 1123, 1134, 1155, 1192, 1202, 1240, 1261, 1286, 1324, 1326, 1337, 1345, 1376, 1384, 1444, 1492, 1534, 1581, 1643, 1647, 1668, 1698, 3091, 3145, 3148, 3150, 3163, 3168, 3188, 3202, 3235, 3236
Zero-point energy: 118.4 kcal/mol
Entropy at 298.15 K (vibrations below 60 cm^-1 counted as 60): 507.1 J/(mol K)
Rotational constants (GHz): 2.382, 0.126, 0.122

O=[N+]([O-])c1ccc(/C=C\C=C\CCl)cc1, C11H10ClNO2:

Vibrational wavenumbers, cm⁻¹: 23, 29, 53, 68, 84, 126, 174, 179, 238, 252, 305, 348, 379, 422, 438, 469, 520, 545, 597, 637, 682, 721, 724, 757, 785, 810, 855, 859, 870, 894, 925, 977, 989, 1001, 1019, 1034, 1092, 1108, 1123, 1134, 1184, 1199, 1219, 1257, 1279, 1321, 1326, 1336, 1342, 1385, 1429, 1453, 1492, 1533, 1581, 1639, 1646, 1658, 1700, 3090, 3150, 3152, 3164, 3169, 3174, 3190, 3203, 3234, 3235
Zero-point energy: 118.6 kcal/mol
Entropy at 298.15 K (vibrations below 60 cm^-1 counted as 60): 501.5 J/(mol K)
Rotational constants (GHz): 1.008, 0.187, 0.163